## Calculated vibrations (isolated molecules, harmonic)

### Cc1cccc(N(/C=N\O)OC(F)F)c1, C9H10F2N2O2

Harmonic vibrations (cm^-1): 34, 37, 52, 72, 78, 123, 150, 205, 215, 261, 277, 317, 352, 396, 409, 447, 511, 526, 536, 570, 587, 617, 668, 709, 718, 791, 837, 878, 892, 910, 920, 954, 989, 1002, 1016, 1044, 1065, 1112, 1116, 1153, 1177, 1187, 1196, 1202, 1299, 1320, 1345, 1352, 1391, 1398, 1407, 1418, 1473, 1498, 1509, 1526, 1639, 1658, 1705, 3041, 3109, 3131, 3180, 3187, 3190, 3203, 3206, 3223, 3845
Zero-point energy: 5.119 eV
Entropy at 298.15 K (vibrations below 60 cm^-1 counted as 60): 502.4 J/(mol K)
Rotational constants (GHz): 0.931, 0.414, 0.314

### Cc1cccc(/N=N/C2CC2)c1, C10H12N2

Harmonic vibrations (cm^-1): 23, 26, 89, 93, 130, 212, 260, 299, 322, 377, 427, 460, 520, 545, 583, 632, 704, 759, 779, 806, 838, 899, 908, 923, 940, 966, 974, 996, 1014, 1028, 1052, 1067, 1074, 1108, 1127, 1155, 1180, 1205, 1206, 1237, 1266, 1317, 1344, 1384, 1418, 1460, 1462, 1495, 1503, 1507, 1522, 1558, 1640, 1653, 3040, 3106, 3130, 3157, 3159, 3172, 3174, 3194, 3204, 3209, 3248, 3260
Zero-point energy: 5.426 eV
Entropy at 298.15 K (vibrations below 60 cm^-1 counted as 60): 441.2 J/(mol K)
Rotational constants (GHz): 2.169, 0.452, 0.386

### Cc1cccc(NC(=O)[C@H]2OCCC[C@H]3CCC[C@@H]32)c1, C17H23NO2

Harmonic vibrations (cm^-1): 19, 31, 34, 55, 58, 73, 109, 154, 168, 185, 209, 234, 255, 278, 303, 311, 319, 353, 398, 413, 445, 457, 513, 524, 538, 559, 575, 595, 617, 678, 690, 709, 742, 776, 800, 833, 844, 859, 870, 875, 912, 913, 922, 942, 945, 960, 984, 994, 1000, 1014, 1025, 1033, 1051, 1064, 1067, 1098, 1106, 1114, 1119, 1147, 1163, 1181, 1188, 1197, 1219, 1228, 1246, 1250, 1274, 1283, 1289, 1303, 1317, 1326, 1328, 1338, 1346, 1348, 1349, 1362, 1374, 1392, 1404, 1408, 1416, 1417, 1446, 1477, 1494, 1496, 1496, 1500, 1501, 1510, 1518, 1534, 1578, 1640, 1661, 1747, 3008, 3011, 3018, 3021, 3029, 3031, 3039, 3041, 3045, 3052, 3062, 3078, 3084, 3089, 3106, 3108, 3127, 3135, 3152, 3177, 3196, 3254, 3590
Zero-point energy: 10.220 eV
Entropy at 298.15 K (vibrations below 60 cm^-1 counted as 60): 579.8 J/(mol K)
Rotational constants (GHz): 0.808, 0.160, 0.139

### Cc1cccc(NC(=O)C[C@H]2CCC[C@H]2CCO)c1C, C17H25NO2

Harmonic vibrations (cm^-1): 16, 23, 45, 62, 77, 99, 104, 147, 149, 154, 172, 182, 201, 204, 216, 241, 283, 303, 322, 348, 354, 374, 405, 458, 485, 498, 513, 519, 535, 546, 580, 599, 630, 638, 686, 714, 752, 768, 793, 822, 834, 841, 889, 906, 909, 932, 952, 966, 976, 983, 996, 1010, 1030, 1039, 1041, 1060, 1069, 1072, 1094, 1095, 1113, 1116, 1153, 1165, 1178, 1188, 1207, 1221, 1226, 1240, 1259, 1267, 1279, 1288, 1291, 1305, 1320, 1326, 1329, 1342, 1357, 1364, 1400, 1411, 1414, 1422, 1427, 1436, 1460, 1478, 1484, 1489, 1496, 1497, 1502, 1503, 1506, 1513, 1520, 1522, 1538, 1635, 1654, 1749, 2996, 3022, 3033, 3036, 3037, 3040, 3046, 3046, 3058, 3064, 3070, 3086, 3087, 3094, 3095, 3098, 3104, 3112, 3130, 3152, 3176, 3183, 3205, 3622, 3781
Zero-point energy: 10.766 eV
Entropy at 298.15 K (vibrations below 60 cm^-1 counted as 60): 609.3 J/(mol K)
Rotational constants (GHz): 0.656, 0.184, 0.156

### Cc1cccc(NC(=O)C[C@H]2CCC[C@@H]2CCO)c1C, C17H25NO2

Harmonic vibrations (cm^-1): 7, 18, 21, 52, 73, 88, 114, 139, 156, 174, 179, 195, 199, 216, 234, 243, 278, 299, 320, 332, 348, 361, 463, 465, 502, 515, 533, 540, 558, 573, 576, 608, 618, 665, 713, 728, 770, 778, 798, 821, 828, 859, 888, 899, 908, 920, 921, 953, 976, 983, 996, 1007, 1012, 1034, 1044, 1060, 1067, 1077, 1092, 1110, 1113, 1118, 1137, 1177, 1191, 1206, 1209, 1212, 1223, 1242, 1252, 1274, 1281, 1287, 1302, 1314, 1326, 1329, 1341, 1348, 1356, 1381, 1396, 1412, 1415, 1419, 1420, 1436, 1459, 1468, 1478, 1492, 1495, 1497, 1498, 1507, 1513, 1516, 1520, 1525, 1580, 1638, 1656, 1737, 3015, 3015, 3018, 3022, 3029, 3036, 3043, 3054, 3059, 3061, 3068, 3070, 3083, 3087, 3091, 3098, 3101, 3112, 3129, 3159, 3179, 3200, 3262, 3650, 3756
Zero-point energy: 10.787 eV
Entropy at 298.15 K (vibrations below 60 cm^-1 counted as 60): 606.9 J/(mol K)
Rotational constants (GHz): 0.661, 0.161, 0.140